Tautomers (calculated, gas phase, 298.15 K, ±0.018 eV):

tautomer A: tautomer B | ΔH (A to B) (eV) | ΔG (A to B) (eV) | B at equilibrium (%)
- CNC(=O)C(N)C(N)=O: CNC(=O)C(=N)C(N)O | 0.991 | 0.990 | <1
- CNC(=O)C(N)C(N)=O: CNC(=O)C(N)C(=N)O | 0.534 | 0.550 | <1
- CNC(=O)C(N)C(N)=O: CNC(=O)C(N)=C(N)O | 0.517 | 0.529 | <1
- CNC(=O)C(N)C(N)=O: CN=C(O)C(N)C(=N)O | 1.048 | 1.079 | <1
- CNC(=O)C(N)C1CO1: CNC(O)C(=N)C1CO1 | 0.920 | 0.943 | <1
- CNC(=O)C(N)C1CO1: CN=C(O)C(N)C1CO1 | 0.573 | 0.589 | <1
- CNC(=O)C(N)C1CO1: CNC(O)=C(N)C1CO1 | 0.971 | 0.992 | <1
- CNC(=O)C(N)C1CO1: CNC(O)C(N)=C1CO1 | 1.573 | 1.574 | <1
- CNC(=O)C(N)C=O: CN=C(O)C(N)C=O | 0.586 | 0.597 | <1
- CNC(=O)C(N)C=O: CN=C(O)C(=N)CO | 0.670 | 0.679 | <1
- CNC(=O)C(N)C=O: CN=C(O)C(N)=CO | 0.484 | 0.532 | <1
- CNC(=O)C(N)C=O: CNC(O)=C(N)C=O | 0.342 | 0.378 | <1